**Calculated enthalpies of homolysis (isolated molecules, 298.15 K, ±0.02 eV)**

FC(F)(F)c1ccc(C2CN2)cc1

| bond | radicals formed | enthalpy of homolysis (eV) |
| --- | --- | --- |
| C-F | [F] (fluorine atom) + F[C](F)c1ccc(C2CN2)cc1 | 5.181 |
| C-C | F[C](F)F + [c]1ccc(C2CN2)cc1 | 4.821 |
| C-C | FC(F)(F)c1cc[c]cc1 + [CH]1CN1 | 4.818 |
| C-H | FC(F)(F)c1[c]cc(C2CN2)cc1 + [H] (hydrogen atom) | 4.942 |
| C-H | FC(F)(F)c1c[c]c(C2CN2)cc1 + [H] (hydrogen atom) | 4.928 |
| C-H | FC(F)(F)c1ccc([C]2CN2)cc1 + [H] (hydrogen atom) | 4.191 |
| C-H | FC(F)(F)c1ccc(C2[CH]N2)cc1 + [H] (hydrogen atom) | 4.571 |
| N-H | FC(F)(F)c1ccc(C2C[N]2)cc1 + [H] (hydrogen atom) | 4.130 |

C=CCCCS(C)(=O)=O

| bond | radicals formed | enthalpy of homolysis (eV) |
| --- | --- | --- |
| C-C | [CH]=C (vinyl radical) + [CH2]CCS(C)(=O)=O | 4.380 |
| C-C | [CH2]C=C (allyl radical) + [CH2]CS(C)(=O)=O | 3.224 |
| C-C | [CH2]CC=C + [CH2]S(C)(=O)=O | 4.045 |
| C-S | [CH2]CCC=C + C[S](=O)=O | 3.155 |
| C-S | C=CCCC[S](=O)=O + [CH3] (methyl radical) | 3.090 |
| C-H | [CH]=CCCCS(C)(=O)=O + [H] (hydrogen atom) | 4.820 |
| C-H | C=[C]CCCS(C)(=O)=O + [H] (hydrogen atom) | 4.664 |
| C-H | C=C[CH]CCS(C)(=O)=O + [H] (hydrogen atom) | 3.713 |
| C-H | C=CC[CH]CS(C)(=O)=O + [H] (hydrogen atom) | 4.250 |
| C-H | C=CCC[CH]S(C)(=O)=O + [H] (hydrogen atom) | 4.354 |
| C-H | [CH2]S(=O)(=O)CCCC=C + [H] (hydrogen atom) | 4.537 |